# Computed bond lengths and angles (gas phase, atoms numbered as in the SMILES, hydrogens last)

## NC[C@H]1CSc2ccccc21

bond,length (Å)
N1-C2,1.459
C2-C3,1.525
C3-C4,1.531
C4-S5,1.822
S5-C6,1.757
C6:C7,1.390
C7:C8,1.392
C8:C9,1.391
C9:C10,1.394
C10:C11,1.388
C11-C3,1.511
C11:C6,1.397
N1-H12,1.010
N1-H13,1.012
C2-H14,1.091
C2-H15,1.097
C3-H16,1.096
C4-H17,1.088
C4-H18,1.087
C7-H19,1.081
C8-H20,1.081
C9-H21,1.081
C10-H22,1.083

angle,value (degrees)
N1-C2-C3,110.9
C2-C3-C4,112.6
C2-C3-C11,113.9
C4-C3-C11,105.8
C3-C4-S5,106.9
C4-S5-C6,90.8
S5-C6-C7,125.8
S5-C6-C11,113.0
C7-C6-C11,121.2
C6-C7-C8,118.8
C7-C8-C9,120.6
C8-C9-C10,120.1
C9-C10-C11,119.9
C10-C11-C3,127.0

## NCC1Cc2cnncc2C1

bond,length (Å)
N1-C2,1.461
C2-C3,1.515
C3-C4,1.544
C4-C5,1.503
C5:C6,1.389
C6:N7,1.335
N7:N8,1.332
N8:C9,1.335
C9:C10,1.389
C10-C11,1.502
C11-C3,1.543
C10:C5,1.381
N1-H12,1.011
N1-H13,1.012
C2-H14,1.097
C2-H15,1.092
C3-H16,1.095
C4-H17,1.089
C4-H18,1.094
C6-H19,1.082
C9-H20,1.082
C11-H21,1.087
C11-H22,1.094

angle,value (degrees)
N1-C2-C3,110.2
C2-C3-C4,113.4
C2-C3-C11,113.9
C4-C3-C11,105.2
C3-C4-C5,102.7
C4-C5-C6,131.7
C4-C5-C10,110.8
C6-C5-C10,117.5
C5-C6-N7,122.7
C6-N7-N8,119.8
N7-N8-C9,119.8
N8-C9-C10,122.8
C9-C10-C11,131.7
C9-C10-C5,117.3

## NC[C@H]1Cc2cnnnc2CO1

bond,length (Å)
N1-C2,1.458
C2-C3,1.514
C3-C4,1.522
C4-C5,1.498
C5:C6,1.384
C6:N7,1.334
N7:N8,1.324
N8:N9,1.320
N9:C10,1.336
C10-C11,1.501
C11-O12,1.411
O12-C3,1.425
C10:C5,1.385
N1-H13,1.010
N1-H14,1.012
C2-H15,1.091
C2-H16,1.095
C3-H17,1.098
C4-H18,1.091
C4-H19,1.092
C6-H20,1.083
C11-H21,1.097
C11-H22,1.087

angle,value (degrees)
N1-C2-C3,110.1
C2-C3-C4,113.1
C2-C3-O12,106.7
C4-C3-O12,109.5
C3-C4-C5,110.0
C4-C5-C6,125.1
C4-C5-C10,121.0
C6-C5-C10,113.9
C5-C6-N7,122.9
C6-N7-N8,119.6
N7-N8-N9,121.1
N8-N9-C10,120.1
N9-C10-C11,116.8
N9-C10-C5,122.4

## NC[C@H]1Cc2conc2C1

bond,length (Å)
N1-C2,1.460
C2-C3,1.526
C3-C4,1.556
C4-C5,1.496
C5:C6,1.350
C6:O7,1.354
O7:N8,1.405
N8:C9,1.302
C9-C10,1.495
C10-C3,1.553
C9:C5,1.415
N1-H11,1.010
N1-H12,1.012
C2-H13,1.096
C2-H14,1.093
C3-H15,1.092
C4-H16,1.091
C4-H17,1.087
C6-H18,1.075
C10-H19,1.091
C10-H20,1.089

angle,value (degrees)
N1-C2-C3,110.9
C2-C3-C4,110.4
C2-C3-C10,109.6
C4-C3-C10,106.5
C3-C4-C5,101.8
C4-C5-C6,146.1
C4-C5-C9,110.7
C6-C5-C9,103.2
C5-C6-O7,109.8
C6-O7-N8,109.3
O7-N8-C9,104.0
N8-C9-C10,134.7
N8-C9-C5,113.8
C10-C9-C5,111.5

## NC[C@H]1N[C@H](B(O)O)Cc2c(Cl)cc(Cl)cc21

bond,length (Å)
N1-C2,1.452
C2-C3,1.537
C3-N4,1.463
N4-C5,1.473
C5-B6,1.583
B6-O7,1.359
B6-O8,1.358
C5-C9,1.524
C9-C10,1.505
C10:C11,1.399
C11-Cl12,1.733
C11:C13,1.386
C13:C14,1.387
C14-Cl15,1.730
C14:C16,1.383
C16:C17,1.395
C17-C3,1.517
C17:C10,1.399
N1-H18,1.012
N1-H19,1.012
C2-H20,1.090
C2-H21,1.091
C3-H22,1.094
N4-H23,1.015
C5-H24,1.096
O7-H25,0.964
O8-H26,0.960
C9-H27,1.095
C9-H28,1.090
C13-H29,1.079
C16-H30,1.082

angle,value (degrees)
N1-C2-C3,115.0
C2-C3-N4,109.9
C2-C3-C17,111.1
N4-C3-C17,113.7
C3-N4-C5,112.4
N4-C5-B6,109.4
N4-C5-C9,112.4
B6-C5-C9,114.5
C5-B6-O7,120.1
C5-B6-O8,119.4
O7-B6-O8,120.5
C5-C9-C10,111.8
C9-C10-C11,121.2
C9-C10-C17,121.3